# Enthalpies of homolysis of O=C(OCCF)OCc1ccc(Cl)cc1, calculated (isolated molecules, 298.15 K, ±0.03 eV)

bond	radicals formed	enthalpy of homolysis (eV)
C-O	O=[C]OCc1ccc(Cl)cc1 + [O]CCF	4.451
C-O	[O]C(=O)OCc1ccc(Cl)cc1 + [CH2]CF	3.888
C-C	[CH2]OC(=O)OCc1ccc(Cl)cc1 + [CH2]F	3.952
C-F	[CH2]COC(=O)OCc1ccc(Cl)cc1 + [F]	4.876
C-O	O=[C]OCCF + [O]Cc1ccc(Cl)cc1	4.466
C-O	[O]C(=O)OCCF + [CH2]c1ccc(Cl)cc1	3.356
C-C	[CH2]OC(=O)OCCF + Clc1cc[c]cc1	4.472
C-Cl	O=C(OCCF)OCc1cc[c]cc1 + [Cl]	4.203
C-H	O=C(O[CH]CF)OCc1ccc(Cl)cc1 + [H]	4.295
C-H	O=C(OC[CH]F)OCc1ccc(Cl)cc1 + [H]	4.310
C-H	O=C(O[CH]c1ccc(Cl)cc1)OCCF + [H]	3.762
C-H	O=C(OCCF)OCc1[c]cc(Cl)cc1 + [H]	4.909
C-H	O=C(OCCF)OCc1c[c]c(Cl)cc1 + [H]	4.970